Proton affinities, computed (gas phase, 298.15 K, ±0.5 kcal/mol)

CC(=O)NC1CCC(C(C)=O)C1:

ion formed	atom	proton affinity (kcal/mol)
CC(=O)C1CCC(NC(C)=[OH+])C1	O	226.7

O=C(O)CC(O)CBr:

ion formed	atom	proton affinity (kcal/mol)
OC(=[OH+])CC(O)CBr	O	200.8
O=C([OH2+])CC(O)CBr	O	183.9

C#Cc1ccc(S(C)(=O)=O)s1:

ion formed	atom	proton affinity (kcal/mol)
C#Cc1ccc(S(C)(=O)=[OH+])s1	O	195.4

CCCC#CCN:

ion formed	atom	proton affinity (kcal/mol)
CCCC#CC[NH3+]	N	217.7

C#CC(O)CCOC:

ion formed	atom	proton affinity (kcal/mol)
C#CC(O)CC[OH+]C	O	208.7

c1cc2nnc(CCC3CCCNC3)cc2cn1:

ion formed	atom	proton affinity (kcal/mol)
c1cc2[nH+]nc(CCC3CCCNC3)cc2cn1	N	223.4
c1cc2nnc(CCC3CCCNC3)cc2c[nH+]1	N	221.3

N#CCNC(=O)COO:

ion formed	atom	proton affinity (kcal/mol)
N#CCNC(=[OH+])COO	O	200.5

CC(C)(C)c1cccc(B(O)O)c1NC(=O)c1nnon1:

ion formed	atom	proton affinity (kcal/mol)
CC(C)(C)c1cccc(B(O)O)c1NC(=[OH+])c1nnon1	O	209.0
CC(C)(C)c1cccc(B(O)O)c1NC(=O)c1non[nH+]1	N	188.6
CC(C)(C)c1cccc(B(O)O)c1NC(=O)c1nno[nH+]1	N	184.5
CC(C)(C)c1cccc(B(O)O)c1NC(=O)c1n[nH+]on1	N	169.8

CN1CCN(N)CC1:

ion formed	atom	proton affinity (kcal/mol)
C[NH+]1CCN(N)CC1	N	228.7
CN1CC[NH+](N)CC1	N	225.2
CN1CCN([NH3+])CC1	N	219.1

CC1CCN(c2ccccc2)CC1:

ion formed	atom	proton affinity (kcal/mol)
CC1CC[NH+](c2ccccc2)CC1	N	231.0

COOCC=CCF:

ion formed	atom	proton affinity (kcal/mol)
CO[OH+]CC=CCF	O	193.0
C[OH+]OCC=CCF	O	185.2

N#Cc1cccc(C=CCCc2ccccc2)c1:

ion formed	atom	proton affinity (kcal/mol)
[NH+]#Cc1cccc(C=CCCc2ccccc2)c1	N	200.0